Bond lengths and angles (computed, gas phase, atoms numbered as in the SMILES, hydrogens last):

C[C@@H](O)N(C#N)C(=O)n1ncnn1

{"bond": "C1-C2", "length_angstrom": 1.504}
{"bond": "C2-O3", "length_angstrom": 1.389}
{"bond": "C2-N4", "length_angstrom": 1.498}
{"bond": "N4-C5", "length_angstrom": 1.349}
{"bond": "C5#N6", "length_angstrom": 1.158}
{"bond": "N4-C7", "length_angstrom": 1.377}
{"bond": "C7=O8", "length_angstrom": 1.198}
{"bond": "C7-N9", "length_angstrom": 1.425}
{"bond": "N9:N10", "length_angstrom": 1.332}
{"bond": "N10:C11", "length_angstrom": 1.315}
{"bond": "C11:N12", "length_angstrom": 1.363}
{"bond": "N12:N13", "length_angstrom": 1.293}
{"bond": "N13:N9", "length_angstrom": 1.341}

{"angle": "C1-C2-O3", "value_degrees": 109.0}
{"angle": "C1-C2-N4", "value_degrees": 110.3}
{"angle": "O3-C2-N4", "value_degrees": 110.7}
{"angle": "C2-N4-C5", "value_degrees": 119.2}
{"angle": "C2-N4-C7", "value_degrees": 114.9}
{"angle": "C5-N4-C7", "value_degrees": 122.5}
{"angle": "N4-C5-N6", "value_degrees": 175.9}
{"angle": "N4-C7-O8", "value_degrees": 123.6}
{"angle": "N4-C7-N9", "value_degrees": 114.8}
{"angle": "O8-C7-N9", "value_degrees": 121.6}
{"angle": "C7-N9-N10", "value_degrees": 122.2}
{"angle": "C7-N9-N13", "value_degrees": 123.5}
{"angle": "N10-N9-N13", "value_degrees": 113.9}
{"angle": "N9-N10-C11", "value_degrees": 100.9}

C[C@@H](O)N1C[C@@](C(F)(F)F)(S(N)(=O)=O)C[C@@H]1C#C[N+](=O)[O-]

{"bond": "C1-C2", "length_angstrom": 1.512}
{"bond": "C2-O3", "length_angstrom": 1.414}
{"bond": "C2-N4", "length_angstrom": 1.459}
{"bond": "N4-C5", "length_angstrom": 1.451}
{"bond": "C5-C6", "length_angstrom": 1.564}
{"bond": "C6-C7", "length_angstrom": 1.530}
{"bond": "C7-F8", "length_angstrom": 1.327}
{"bond": "C7-F9", "length_angstrom": 1.341}
{"bond": "C7-F10", "length_angstrom": 1.335}
{"bond": "C6-S11", "length_angstrom": 1.805}
{"bond": "S11-N12", "length_angstrom": 1.631}
{"bond": "S11=O13", "length_angstrom": 1.422}
{"bond": "S11=O14", "length_angstrom": 1.434}
{"bond": "C6-C15", "length_angstrom": 1.539}
{"bond": "C15-C16", "length_angstrom": 1.548}
{"bond": "C16-C17", "length_angstrom": 1.468}
{"bond": "C17#C18", "length_angstrom": 1.202}
{"bond": "C18-N19", "length_angstrom": 1.397}
{"bond": "N19=O20", "length_angstrom": 1.223}
{"bond": "N19-O21", "length_angstrom": 1.224}
{"bond": "C16-N4", "length_angstrom": 1.456}

{"angle": "C1-C2-O3", "value_degrees": 106.5}
{"angle": "C1-C2-N4", "value_degrees": 110.3}
{"angle": "O3-C2-N4", "value_degrees": 114.2}
{"angle": "C2-N4-C5", "value_degrees": 118.8}
{"angle": "C2-N4-C16", "value_degrees": 114.7}
{"angle": "C5-N4-C16", "value_degrees": 107.2}
{"angle": "N4-C5-C6", "value_degrees": 107.6}
{"angle": "C5-C6-C7", "value_degrees": 110.3}
{"angle": "C5-C6-S11", "value_degrees": 108.9}
{"angle": "C5-C6-C15", "value_degrees": 104.3}
{"angle": "C7-C6-S11", "value_degrees": 109.6}
{"angle": "C7-C6-C15", "value_degrees": 112.1}
{"angle": "S11-C6-C15", "value_degrees": 111.4}
{"angle": "C6-C7-F8", "value_degrees": 112.6}

C[C@@H](O)N1C[C@@](C(F)(F)F)(S(N)(=O)=O)C[C@H]1C#C[N+](=O)[O-]

{"bond": "C1-C2", "length_angstrom": 1.514}
{"bond": "C2-O3", "length_angstrom": 1.432}
{"bond": "C2-N4", "length_angstrom": 1.436}
{"bond": "N4-C5", "length_angstrom": 1.461}
{"bond": "C5-C6", "length_angstrom": 1.547}
{"bond": "C6-C7", "length_angstrom": 1.527}
{"bond": "C7-F8", "length_angstrom": 1.338}
{"bond": "C7-F9", "length_angstrom": 1.327}
{"bond": "C7-F10", "length_angstrom": 1.341}
{"bond": "C6-S11", "length_angstrom": 1.808}
{"bond": "S11-N12", "length_angstrom": 1.635}
{"bond": "S11=O13", "length_angstrom": 1.425}
{"bond": "S11=O14", "length_angstrom": 1.425}
{"bond": "C6-C15", "length_angstrom": 1.539}
{"bond": "C15-C16", "length_angstrom": 1.530}
{"bond": "C16-C17", "length_angstrom": 1.459}
{"bond": "C17#C18", "length_angstrom": 1.202}
{"bond": "C18-N19", "length_angstrom": 1.397}
{"bond": "N19=O20", "length_angstrom": 1.224}
{"bond": "N19-O21", "length_angstrom": 1.223}
{"bond": "C16-N4", "length_angstrom": 1.462}

{"angle": "C1-C2-O3", "value_degrees": 111.3}
{"angle": "C1-C2-N4", "value_degrees": 111.6}
{"angle": "O3-C2-N4", "value_degrees": 108.3}
{"angle": "C2-N4-C5", "value_degrees": 115.5}
{"angle": "C2-N4-C16", "value_degrees": 114.6}
{"angle": "C5-N4-C16", "value_degrees": 105.4}
{"angle": "N4-C5-C6", "value_degrees": 104.3}
{"angle": "C5-C6-C7", "value_degrees": 109.9}
{"angle": "C5-C6-S11", "value_degrees": 108.5}
{"angle": "C5-C6-C15", "value_degrees": 105.2}
{"angle": "C7-C6-S11", "value_degrees": 111.2}
{"angle": "C7-C6-C15", "value_degrees": 111.2}
{"angle": "S11-C6-C15", "value_degrees": 110.6}
{"angle": "C6-C7-F8", "value_degrees": 112.1}

C[C@@H](O)N1C[C@@H](O)[C@@H]2[C@@](C)(CC[C@@]2(CCO)N(C)c2c[nH]nn2)C1

{"bond": "C1-C2", "length_angstrom": 1.517}
{"bond": "C2-O3", "length_angstrom": 1.411}
{"bond": "C2-N4", "length_angstrom": 1.459}
{"bond": "N4-C5", "length_angstrom": 1.465}
{"bond": "C5-C6", "length_angstrom": 1.516}
{"bond": "C6-O7", "length_angstrom": 1.426}
{"bond": "C6-C8", "length_angstrom": 1.538}
{"bond": "C8-C9", "length_angstrom": 1.546}
{"bond": "C9-C10", "length_angstrom": 1.533}
{"bond": "C9-C11", "length_angstrom": 1.538}
{"bond": "C11-C12", "length_angstrom": 1.541}
{"bond": "C12-C13", "length_angstrom": 1.557}
{"bond": "C13-C14", "length_angstrom": 1.540}
{"bond": "C14-C15", "length_angstrom": 1.521}
{"bond": "C15-O16", "length_angstrom": 1.415}
{"bond": "C13-N17", "length_angstrom": 1.489}
{"bond": "N17-C18", "length_angstrom": 1.449}
{"bond": "N17-C19", "length_angstrom": 1.370}
{"bond": "C19:C20", "length_angstrom": 1.386}
{"bond": "C20:N21", "length_angstrom": 1.355}
{"bond": "N21:N22", "length_angstrom": 1.324}
{"bond": "N22:N23", "length_angstrom": 1.311}
{"bond": "C9-C24", "length_angstrom": 1.534}
{"bond": "C24-N4", "length_angstrom": 1.458}
{"bond": "C13-C8", "length_angstrom": 1.553}
{"bond": "N23:C19", "length_angstrom": 1.367}

{"angle": "C1-C2-O3", "value_degrees": 110.5}
{"angle": "C1-C2-N4", "value_degrees": 112.5}
{"angle": "O3-C2-N4", "value_degrees": 109.0}
{"angle": "C2-N4-C5", "value_degrees": 111.2}
{"angle": "C2-N4-C24", "value_degrees": 113.5}
{"angle": "C5-N4-C24", "value_degrees": 108.2}
{"angle": "N4-C5-C6", "value_degrees": 107.3}
{"angle": "C5-C6-O7", "value_degrees": 107.8}
{"angle": "C5-C6-C8", "value_degrees": 109.4}
{"angle": "O7-C6-C8", "value_degrees": 114.3}
{"angle": "C6-C8-C9", "value_degrees": 111.9}
{"angle": "C6-C8-C13", "value_degrees": 112.7}
{"angle": "C9-C8-C13", "value_degrees": 105.3}
{"angle": "C8-C9-C10", "value_degrees": 112.7}